**Calculated bond dissociation enthalpies (gas phase, 298.15 K, from a machine-learned potential, ±0.02 eV)**

C=CC(CC)N=C=O:

bond: radicals formed, bond dissociation enthalpy (eV)
C-C: vinyl radical ([CH]=C) + CC[CH]N=C=O, 4.084
C-C: C=C[CH]N=C=O + ethyl radical ([CH2]C), 3.063
C-C: [CH2]C(C=C)N=C=O + methyl radical ([CH3]), 3.974
C-N: C=C[CH]CC + [N]=C=O, 3.397
C-H: [CH]=CC(CC)N=C=O + hydrogen atom ([H]), 4.848
C-H: C=[C]C(CC)N=C=O + hydrogen atom ([H]), 4.715
C-H: C=C[C](CC)N=C=O + hydrogen atom ([H]), 3.435
C-H: C=CC([CH]C)N=C=O + hydrogen atom ([H]), 4.343
C-H: [CH2]CC(C=C)N=C=O + hydrogen atom ([H]), 4.412

C=CC(CCO)N=C=O:

C-C: vinyl radical ([CH]=C) + O=C=N[CH]CCO, 4.082
C-C: C=C[CH]N=C=O + [CH2]CO, 3.091
C-C: [CH2]C(C=C)N=C=O + [CH2]O, 3.836
C-O: [CH2]CC(C=C)N=C=O + hydroxyl radical ([OH]), 4.093
C-N: C=C[CH]CCO + [N]=C=O, 3.393
C-H: [CH]=CC(CCO)N=C=O + hydrogen atom ([H]), 4.854
C-H: C=[C]C(CCO)N=C=O + hydrogen atom ([H]), 4.698
C-H: C=C[C](CCO)N=C=O + hydrogen atom ([H]), 3.388
C-H: C=CC([CH]CO)N=C=O + hydrogen atom ([H]), 4.410
C-H: C=CC(C[CH]O)N=C=O + hydrogen atom ([H]), 4.062
O-H: C=CC(CC[O])N=C=O + hydrogen atom ([H]), 4.541

C=CC(CCl)N=C=O:

C-C: vinyl radical ([CH]=C) + O=C=N[CH]CCl, 4.048
C-C: C=C[CH]N=C=O + [CH2]Cl, 3.016
C-Cl: [CH2]C(C=C)N=C=O + chlorine atom ([Cl]), 3.733
C-N: C=C[CH]CCl + [N]=C=O, 3.381
C-H: [CH]=CC(CCl)N=C=O + hydrogen atom ([H]), 4.866
C-H: C=[C]C(CCl)N=C=O + hydrogen atom ([H]), 4.790
C-H: C=C[C](CCl)N=C=O + hydrogen atom ([H]), 3.432
C-H: C=CC([CH]Cl)N=C=O + hydrogen atom ([H]), 4.291

C=CC(N=C=O)C(=O)O:

C-C: vinyl radical ([CH]=C) + O=C=N[CH]C(=O)O, 3.706
C-N: C=C[CH]C(=O)O + [N]=C=O, 3.099
C-C: C=C[CH]N=C=O + O=[C]O, 3.093
C-O: C=CC([C]=O)N=C=O + hydroxyl radical ([OH]), 4.741
C-H: [CH]=CC(N=C=O)C(=O)O + hydrogen atom ([H]), 4.870
C-H: C=[C]C(N=C=O)C(=O)O + hydrogen atom ([H]), 4.810
C-H: C=C[C](N=C=O)C(=O)O + hydrogen atom ([H]), 3.172
O-H: C=CC(N=C=O)C([O])=O + hydrogen atom ([H]), 4.845